Heats of reaction (computed, gas phase, 298.15 K, ±0.03 eV):

reaction: type | heat of reaction (eV) | Gibbs energy of reaction (eV)
C1CCC2CCCC2C1 + chlorine, ClCl ⇌ ClC1CCC2CCCCC12 + hydrogen chloride, Cl: chlorination of a saturated carbon | -1.391 | -1.385
C1CCC2CCCC2C1 + chlorine, ClCl ⇌ ClC1CC2CCCCC2C1 + hydrogen chloride, Cl: chlorination of a saturated carbon | -1.361 | -1.341
CCC=CC=CCCO + bromine, BrBr ⇌ CCC(Br)C(Br)C=CCCO: addition of bromine to the C=C bond | -1.131 | -0.579
CCC=CC=CCCO + ethylene, C=C ⇌ CCC1C=CC(CCO)CC1: Diels-Alder reaction with ethylene | -1.579 | -0.952
CCC=CC=CCCO ⇌ C=CC=CC=CCC + water, O: loss of water | 0.212 | -0.266
CCC=CC=CCCO + methane, C ⇌ C=CC=CCCO + propane, CCC: exchange of groups with methane | 0.224 | 0.164
FC(F)PCS + chlorine, ClCl ⇌ FC(F)PC(S)Cl + hydrogen chloride, Cl: chlorination of a saturated carbon | -1.142 | -1.115
FC(F)PCS + chlorine, ClCl ⇌ FC(F)(Cl)PCS + hydrogen chloride, Cl: chlorination of a saturated carbon | -1.311 | -1.288
NS(=O)(=O)c1cncs1 + chlorine, ClCl ⇌ NS(=O)(=O)c1scnc1Cl + hydrogen chloride, Cl: chlorination of the aromatic ring | -1.158 | -1.117
NS(=O)(=O)c1cncs1 + chlorine, ClCl ⇌ NS(=O)(=O)c1cnc(Cl)s1 + hydrogen chloride, Cl: chlorination of the aromatic ring | -1.148 | -1.129
NS(=O)(=O)c1cncs1 + nitric acid, O[N+](=O)[O-] ⇌ NS(=O)(=O)c1cnc([N+](=O)[O-])s1 + water, O: nitration of the aromatic ring with nitric acid | -0.944 | -0.889
NS(=O)(=O)c1cncs1 + nitric acid, O[N+](=O)[O-] ⇌ NS(=O)(=O)c1scnc1[N+](=O)[O-] + water, O: nitration of the aromatic ring with nitric acid | -1.010 | -0.914
BrC1CCCS1 + chlorine, ClCl ⇌ ClC1(Br)CCCS1 + hydrogen chloride, Cl: chlorination of a saturated carbon | -1.054 | -1.027
BrC1CCCS1 ⇌ C1=CSCC1 + hydrogen bromide, Br: loss of hydrogen bromide | 0.662 | 0.199
BrC1CCCS1 + ammonia, N ⇌ NC1CCCS1 + hydrogen bromide, Br: exchange of bromine for amino | 0.120 | 0.146
BrC1CCCS1 + chlorine, ClCl ⇌ ClC1CCC(Br)S1 + hydrogen chloride, Cl: chlorination of a saturated carbon | -1.271 | -1.242
COC(=O)C(C)(C)CS + methane, C ⇌ ethane, CC + COC(=O)C(C)CS: exchange of groups with methane | 0.189 | 0.123
COC(=O)C(C)(C)CS + chlorine, ClCl ⇌ COC(=O)C(C)(CS)CCl + hydrogen chloride, Cl: chlorination of a saturated carbon | -1.216 | -1.199
COC(=O)C(C)(C)CS + chlorine, ClCl ⇌ COC(=O)C(C)(C)C(S)Cl + hydrogen chloride, Cl: chlorination of a saturated carbon | -1.167 | -1.146
COC(=O)C(C)(C)CS + methane, C ⇌ CCS + COC(=O)C(C)C: exchange of groups with methane | 0.225 | 0.088
NC1CC1C=CCF + 1,3-butadiene, C=CC=C ⇌ NC1CC1C1CC=CCC1CF: Diels-Alder reaction with 1,3-butadiene | -1.709 | -1.041
NC1CC1C=CCF + water, O ⇌ NC1CC1C(O)CCF: addition of water to the C=C bond | -0.570 | -0.037
NC1CC1C=CCF + methane, C ⇌ C=CCF + CC1CC1N: exchange of groups with methane | 0.272 | 0.200
NC1CC1C=CCF + water, O ⇌ NC1CC1CC(O)CF: addition of water to the C=C bond | -0.456 | 0.097
NCC1CN(O)CCO1 + chlorine, ClCl ⇌ NC(Cl)C1CN(O)CCO1 + hydrogen chloride, Cl: chlorination of a saturated carbon | -1.475 | -1.443
NCC1CN(O)CCO1 + methane, C ⇌ CC1CN(O)CCO1 + methylamine, CN: exchange of groups with methane | 0.205 | 0.118
NCC1CN(O)CCO1 + chlorine, ClCl ⇌ NCC1CN(O)CC(Cl)O1 + hydrogen chloride, Cl: chlorination of a saturated carbon | -1.371 | -1.347
CC1C=CCCC1 + hydrogen bromide, Br ⇌ CC1CCCCC1Br: addition of hydrogen bromide to the C=C bond | -0.812 | -0.331
CC1C=CCCC1 + hydrogen, [H][H] ⇌ methylcyclohexane, CC1CCCCC1: hydrogenation of the C=C bond | -1.245 | -0.851
CC1C=CCCC1 + hydrogen bromide, Br ⇌ CC1CCCC(Br)C1: addition of hydrogen bromide to the C=C bond | -0.824 | -0.346
CC1C=CCCC1 + bromine, BrBr ⇌ CC1CCCC(Br)C1Br: addition of bromine to the C=C bond | -1.370 | -0.852
C#CCC(N)CC(C)=O + methanol, CO ⇌ C#CCC(N)CC(C)(O)OC: addition of methanol to the carbonyl group | -0.439 | 0.179
C#CCC(N)CC(C)=O + chlorine, ClCl ⇌ C#CC(Cl)C(N)CC(C)=O + hydrogen chloride, Cl: chlorination of a saturated carbon | -1.179 | -1.146
C#CCC(N)CC(C)=O + water, O ⇌ C#CCC(N)CC(C)(O)O: hydration of the carbonyl group | -0.349 | 0.205
C#CCC(N)CC(C)=O + hydrogen, [H][H] ⇌ C#CCC(N)CC(C)O: hydrogenation of the C=O bond | -0.671 | -0.252
N#CCOC(F)(F)F + chlorine, ClCl ⇌ N#CC(Cl)OC(F)(F)F + hydrogen chloride, Cl: chlorination of a saturated carbon | -0.985 | -0.958
N#CCOC(F)(F)F + methane, C ⇌ hydrogen cyanide, C#N + CCOC(F)(F)F: exchange of groups with methane | -0.026 | -0.051
N#CCOC(F)(F)F + water, O ⇌ NC(=O)COC(F)(F)F: addition of water to the C≡N bond | -1.065 | -0.585
N#CCOC(F)(F)F + methane, C ⇌ acetonitrile, CC#N + COC(F)(F)F: exchange of groups with methane | -0.235 | -0.297